Bonds broken and formed, calculated (isolated molecules, 298.15 K, bond dissociation enthalpies in kJ/mol, machine-learned potential, ±3 kJ/mol)

COc1ccc(C2CCC(c3cccs3)C2)cc1 + ClCl → COc1ccc(C2CCC(c3cc(Cl)cs3)C2)cc1 + Cl: ΔH -117 kJ/mol
  broken: C-H in COc1ccc(C2CCC(c3cccs3)C2)cc1 482, Cl-Cl in ClCl 242
  formed: C-Cl in COc1ccc(C2CCC(c3cc(Cl)cs3)C2)cc1 410, H-Cl in Cl 431